# Geometry of NS(=O)(=O)[C@H](O)[C@H]1CCN[C@@H]1C(=O)N[C@@H]1C[C@H]1F, C9H16FN3O4S, calculated (isolated molecules, Å, at the energy minimum)

Rotational constants (GHz): 0.642, 0.223, 0.188

34
NS(=O)(=O)[C@H](O)[C@H]1CCN[C@@H]1C(=O)N[C@@H]1C[C@H]1F
O -0.67 0.04 -3.70
C -0.95 1.83 -1.48
H -0.23 2.42 -2.03
C 0.24 -0.49 0.89
F 3.66 -0.69 3.23
C 1.26 -0.37 3.09
C -0.97 -0.06 0.06
H -1.63 -0.93 0.04
H 1.07 -2.10 -1.21
O -1.03 -2.69 -3.77
H -0.93 -0.58 -4.39
H -2.65 1.01 0.48
N 0.79 -2.45 -2.14
S -0.78 -2.24 -2.43
C 1.83 0.73 3.97
H 2.09 0.45 4.97
C -1.14 -0.47 -2.49
O 1.11 -1.22 0.44
H -2.24 -0.44 -2.43
H 0.56 0.26 -1.46
C -0.53 0.35 -1.37
H -1.91 1.90 -1.99
N 0.25 -0.01 2.15
H 1.38 -2.16 -2.90
O -1.51 -2.78 -1.32
C 2.64 0.13 2.87
H 2.86 0.69 1.97
H -0.54 0.56 2.41
H -1.76 3.12 0.11
H -0.14 2.49 0.41
N -1.66 1.08 0.67
C -1.11 2.26 -0.02
H 1.18 -1.35 3.54
H 1.46 1.73 3.83